Calculated bond lengths and angles (isolated molecules, atoms numbered as in the SMILES, hydrogens last)

**N#CCBCc1ccc(F)cc1**

| bond | length (Å) |
| --- | --- |
| N1#C2 | 1.157 |
| C2-C3 | 1.456 |
| C3-B4 | 1.583 |
| B4-C5 | 1.554 |
| C5-C6 | 1.522 |
| C6:C7 | 1.399 |
| C7:C8 | 1.389 |
| C8:C9 | 1.383 |
| C9-F10 | 1.342 |
| C9:C11 | 1.383 |
| C11:C12 | 1.389 |
| C12:C6 | 1.398 |

| angle | value (degrees) |
| --- | --- |
| N1-C2-C3 | 177.0 |
| C2-C3-B4 | 115.5 |
| C3-B4-C5 | 123.7 |
| B4-C5-C6 | 94.7 |
| C5-C6-C7 | 121.0 |
| C5-C6-C12 | 120.2 |
| C7-C6-C12 | 118.6 |
| C6-C7-C8 | 120.9 |
| C7-C8-C9 | 118.7 |
| C8-C9-F10 | 118.9 |
| C8-C9-C11 | 122.3 |
| F10-C9-C11 | 118.8 |
| C9-C11-C12 | 118.4 |
| C11-C12-C6 | 121.2 |

**N#Cc1ccc(/C=N/C(=O)CCl)cc1**

| bond | length (Å) |
| --- | --- |
| N1#C2 | 1.158 |
| C2-C3 | 1.435 |
| C3:C4 | 1.395 |
| C4:C5 | 1.387 |
| C5:C6 | 1.394 |
| C6-C7 | 1.465 |
| C7=N8 | 1.275 |
| N8-C9 | 1.406 |
| C9=O10 | 1.207 |
| C9-C11 | 1.510 |
| C11-Cl12 | 1.779 |
| C6:C13 | 1.398 |
| C13:C14 | 1.382 |
| C14:C3 | 1.400 |

| angle | value (degrees) |
| --- | --- |
| N1-C2-C3 | 179.9 |
| C2-C3-C4 | 119.7 |
| C2-C3-C14 | 119.7 |
| C4-C3-C14 | 120.6 |
| C3-C4-C5 | 119.3 |
| C4-C5-C6 | 120.4 |
| C5-C6-C7 | 119.1 |
| C5-C6-C13 | 119.9 |
| C7-C6-C13 | 120.9 |
| C6-C7-N8 | 122.0 |
| C7-N8-C9 | 116.9 |
| N8-C9-O10 | 123.7 |
| N8-C9-C11 | 114.0 |
| O10-C9-C11 | 122.2 |

**CS(=O)(=O)COC(=O)[C@H]1COC[C@H]1N**

| bond | length (Å) |
| --- | --- |
| C1-S2 | 1.761 |
| S2=O3 | 1.436 |
| S2=O4 | 1.432 |
| S2-C5 | 1.797 |
| C5-O6 | 1.411 |
| O6-C7 | 1.362 |
| C7=O8 | 1.201 |
| C7-C9 | 1.496 |
| C9-C10 | 1.523 |
| C10-O11 | 1.417 |
| O11-C12 | 1.416 |
| C12-C13 | 1.541 |
| C13-N14 | 1.461 |
| C13-C9 | 1.552 |

| angle | value (degrees) |
| --- | --- |
| C1-S2-O3 | 108.2 |
| C1-S2-O4 | 109.2 |
| C1-S2-C5 | 105.5 |
| O3-S2-O4 | 120.5 |
| O3-S2-C5 | 107.5 |
| O4-S2-C5 | 105.0 |
| S2-C5-O6 | 112.0 |
| C5-O6-C7 | 116.2 |
| O6-C7-O8 | 123.2 |
| O6-C7-C9 | 110.0 |
| O8-C7-C9 | 126.8 |
| C7-C9-C10 | 114.0 |
| C7-C9-C13 | 112.6 |
| C10-C9-C13 | 103.0 |

**CS(=O)(=O)COC(=O)[C@H]1COC[C@@H]1N**

| bond | length (Å) |
| --- | --- |
| C1-S2 | 1.762 |
| S2=O3 | 1.435 |
| S2=O4 | 1.433 |
| S2-C5 | 1.818 |
| C5-O6 | 1.408 |
| O6-C7 | 1.356 |
| C7=O8 | 1.205 |
| C7-C9 | 1.489 |
| C9-C10 | 1.519 |
| C10-O11 | 1.427 |
| O11-C12 | 1.422 |
| C12-C13 | 1.522 |
| C13-N14 | 1.438 |
| C13-C9 | 1.555 |

| angle | value (degrees) |
| --- | --- |
| C1-S2-O3 | 108.4 |
| C1-S2-O4 | 107.8 |
| C1-S2-C5 | 106.1 |
| O3-S2-O4 | 120.7 |
| O3-S2-C5 | 107.4 |
| O4-S2-C5 | 105.4 |
| S2-C5-O6 | 112.3 |
| C5-O6-C7 | 115.2 |
| O6-C7-O8 | 122.3 |
| O6-C7-C9 | 111.1 |
| O8-C7-C9 | 126.5 |
| C7-C9-C10 | 114.7 |
| C7-C9-C13 | 110.4 |
| C10-C9-C13 | 101.0 |

**CS[C@H]1CCC[C@@H](c2ccccc2)O1**

| bond | length (Å) |
| --- | --- |
| C1-S2 | 1.801 |
| S2-C3 | 1.793 |
| C3-C4 | 1.519 |
| C4-C5 | 1.525 |
| C5-C6 | 1.524 |
| C6-C7 | 1.526 |
| C7-C8 | 1.502 |
| C8:C9 | 1.393 |
| C9:C10 | 1.390 |
| C10:C11 | 1.390 |
| C11:C12 | 1.391 |
| C12:C13 | 1.390 |
| C7-O14 | 1.425 |
| O14-C3 | 1.418 |
| C13:C8 | 1.393 |

| angle | value (degrees) |
| --- | --- |
| C1-S2-C3 | 98.7 |
| S2-C3-C4 | 110.1 |
| S2-C3-O14 | 108.6 |
| C4-C3-O14 | 111.3 |
| C3-C4-C5 | 109.5 |
| C4-C5-C6 | 110.2 |
| C5-C6-C7 | 110.3 |
| C6-C7-C8 | 112.0 |
| C6-C7-O14 | 110.0 |
| C8-C7-O14 | 108.2 |
| C7-C8-C9 | 119.8 |
| C7-C8-C13 | 120.9 |
| C9-C8-C13 | 119.3 |
| C8-C9-C10 | 120.6 |

**NCOC(=O)[C@H](N)CO**

| bond | length (Å) |
| --- | --- |
| N1-C2 | 1.412 |
| C2-O3 | 1.465 |
| O3-C4 | 1.336 |
| C4=O5 | 1.207 |
| C4-C6 | 1.517 |
| C6-N7 | 1.453 |
| C6-C8 | 1.531 |
| C8-O9 | 1.405 |

| angle | value (degrees) |
| --- | --- |
| N1-C2-O3 | 110.7 |
| C2-O3-C4 | 115.0 |
| O3-C4-O5 | 124.1 |
| O3-C4-C6 | 111.7 |
| O5-C4-C6 | 124.1 |
| C4-C6-N7 | 113.2 |
| C4-C6-C8 | 109.3 |
| N7-C6-C8 | 108.0 |
| C6-C8-O9 | 110.0 |